## Conformers of C=C[C@H]1C[C@H](CC)CC[C@@H]1SC (computed, gas phase, atoms numbered as in the SMILES, hydrogens last, ±0.1 kcal/mol)

conformer	shape	ΔE (kcal/mol)
1	C1-C2-C3-C4 123°; C4-C5-C6-C7 174°; C9-C10-S11-C12 165°; C2 on C3 axial; C6 on C5 equatorial; S11 on C10 axial	0.00
2	C1-C2-C3-C4 105°; C4-C5-C6-C7 173°; C9-C10-S11-C12 -76°; C2 on C3 equatorial; C6 on C5 axial; S11 on C10 equatorial	0.13
3	C1-C2-C3-C4 11°; C4-C5-C6-C7 175°; C9-C10-S11-C12 69°; C2 on C3 axial; C6 on C5 equatorial; S11 on C10 axial	0.42
4	C1-C2-C3-C4 -2°; C4-C5-C6-C7 173°; C9-C10-S11-C12 -72°; C2 on C3 equatorial; C6 on C5 axial; S11 on C10 equatorial	1.00
5	C1-C2-C3-C4 118°; C4-C5-C6-C7 -61°; C9-C10-S11-C12 74°; C2 on C3 axial; C6 on C5 equatorial; S11 on C10 axial	1.10